Bond lengths and angles (calculated, isolated molecules, atoms numbered as in the SMILES, hydrogens last)

O=C(COc1ccccc1)O/N=C\O

bond: length (Å)
- O1=C2: 1.193
- C2-C3: 1.523
- C3-O4: 1.407
- O4-C5: 1.367
- C5:C6: 1.395
- C6:C7: 1.388
- C7:C8: 1.393
- C8:C9: 1.387
- C9:C10: 1.394
- C2-O11: 1.352
- O11-N12: 1.433
- N12=C13: 1.279
- C13-O14: 1.328
- C10:C5: 1.392

angle: value (degrees)
- O1-C2-C3: 123.5
- O1-C2-O11: 126.5
- C3-C2-O11: 110.1
- C2-C3-O4: 114.8
- C3-O4-C5: 117.1
- O4-C5-C6: 115.5
- O4-C5-C10: 124.2
- C6-C5-C10: 120.2
- C5-C6-C7: 119.8
- C6-C7-C8: 120.5
- C7-C8-C9: 119.3
- C8-C9-C10: 120.9
- C9-C10-C5: 119.2
- C2-O11-N12: 113.2

C=CCC[C@H](C)C1CC1

bond: length (Å)
- C1=C2: 1.332
- C2-C3: 1.496
- C3-C4: 1.531
- C4-C5: 1.528
- C5-C6: 1.524
- C5-C7: 1.508
- C7-C8: 1.500
- C8-C9: 1.507
- C9-C7: 1.500

angle: value (degrees)
- C1-C2-C3: 124.9
- C2-C3-C4: 112.4
- C3-C4-C5: 114.7
- C4-C5-C6: 112.2
- C4-C5-C7: 110.0
- C6-C5-C7: 110.7
- C5-C7-C8: 119.5
- C5-C7-C9: 119.5
- C8-C7-C9: 60.3
- C7-C8-C9: 59.8
- C8-C9-C7: 59.9